# Calculated conformers of C[C@]12CCc3nsnc3[C@@H]1CC[C@H](C(F)F)C2 (gas phase, atoms numbered as in the SMILES, hydrogens last, ±0.4 kJ/mol)

| conformer | shape | energy above the lowest (kJ/mol) |
| --- | --- | --- |
| 1 | C12-C13-C14-F15 -173°; C1 on C2 axial; C3 on C2 equatorial; C9 on C10 equatorial; C14 on C13 axial | 0.00 |
| 2 | C12-C13-C14-F15 76°; C1 on C2 axial; C3 on C2 equatorial; C9 on C10 equatorial; C14 on C13 axial | 6.83 |
| 3 | C12-C13-C14-F15 -52°; C1 on C2 axial; C3 on C2 equatorial; C9 on C10 equatorial; C14 on C13 axial | 7.54 |
| 4 | C12-C13-C14-F15 180° | 8.45 |